Computed electron affinities of radicals (isolated molecules, 298.15 K, from a machine-learned potential, ±0.019 eV)

radical: anion; electron affinity (eV)
N#C[CH]Cc1ccco1: N#C[CH-]Cc1ccco1; 1.588
N#C[CH]Cc1cccs1: N#C[CH-]Cc1cccs1; 1.714
N#C[CH]CCO: N#C[CH-]CCO; 1.818
N#C[CH]CCCl: N#C[CH-]CCCl; 1.844
NC(=O)[CH]CCCl: NC(=O)[CH-]CCCl; 1.852
NC(=O)[CH]CCCO: NC(=O)[CH-]CCCO; 1.892
N#C[CH]CF: N#C[CH-]CF; 2.166
N#CCCC[O]: N#CCCC[O-]; 2.403
N#CCC[S]: N#CCC[S-]; 2.600
[NH]C(=O)CCCCl: [NH-]C(=O)CCCCl; 3.070
[NH]C(=O)CCCCO: [NH-]C(=O)CCCCO; 3.305